Calculated conformers (gas phase, atoms numbered as in the SMILES, hydrogens last, from a machine-learned potential, ±0.1 kcal/mol)

CC(=O)OC(=O)/C=C\[C@H](O)c1ccc(F)cc1:

{"conformer": "1", "shape": "C1-C2-O4-C5 154°; C2-O4-C5-O6 -30°; O4-C5-C7-C8 173°; C7-C8-C9-O10 -146°; C8-C9-O10-H24 -177°", "energy_above_the_lowest_kcal_per_mol": 0.00}
{"conformer": "2", "shape": "C1-C2-O4-C5 -171°; C2-O4-C5-O6 -140°; O4-C5-C7-C8 -167°; C7-C8-C9-O10 -78°; C8-C9-O10-H24 72°; hydrogen bond O10-H···O6 2.07 Å", "energy_above_the_lowest_kcal_per_mol": 0.29}
{"conformer": "3", "shape": "C1-C2-O4-C5 -45°; C2-O4-C5-O6 -12°; O4-C5-C7-C8 171°; C7-C8-C9-O10 -140°; C8-C9-O10-H24 68°", "energy_above_the_lowest_kcal_per_mol": 0.86}
{"conformer": "4", "shape": "C1-C2-O4-C5 26°; C2-O4-C5-O6 17°; O4-C5-C7-C8 1°; C7-C8-C9-O10 -160°; C8-C9-O10-H24 -176°", "energy_above_the_lowest_kcal_per_mol": 0.88}

CC(=O)OC(=O)/C=C/CO:

{"conformer": "1", "shape": "C1-C2-O4-C5 -40°; C2-O4-C5-O6 -11°; O4-C5-C7-C8 179°; C7-C8-C9-O10 0°; C8-C9-O10-H18 180°", "energy_above_the_lowest_kcal_per_mol": 0.00}
{"conformer": "2", "shape": "C1-C2-O4-C5 35°; C2-O4-C5-O6 13°; O4-C5-C7-C8 -1°; C7-C8-C9-O10 2°; C8-C9-O10-H18 69°", "energy_above_the_lowest_kcal_per_mol": 0.07}
{"conformer": "3", "shape": "C1-C2-O4-C5 -32°; C2-O4-C5-O6 -12°; O4-C5-C7-C8 2°; C7-C8-C9-O10 1°; C8-C9-O10-H18 180°", "energy_above_the_lowest_kcal_per_mol": 0.11}
{"conformer": "4", "shape": "C1-C2-O4-C5 -173°; C2-O4-C5-O6 -129°; O4-C5-C7-C8 -179°; C7-C8-C9-O10 8°; C8-C9-O10-H18 69°", "energy_above_the_lowest_kcal_per_mol": 0.69}
{"conformer": "5", "shape": "C1-C2-O4-C5 -36°; C2-O4-C5-O6 -13°; O4-C5-C7-C8 -2°; C7-C8-C9-O10 -125°; C8-C9-O10-H18 61°", "energy_above_the_lowest_kcal_per_mol": 0.85}

18
CC(=O)OC(=O)/C=C/CO conformer 1, 0.00 kcal/mol
C -0.24 -3.14 -1.34
C -0.49 -2.92 0.12
O -0.72 -3.77 0.92
O -0.54 -1.59 0.56
C 0.32 -0.65 0.06
O 1.28 -0.91 -0.60
C -0.09 0.69 0.51
C 0.63 1.75 0.14
C 0.32 3.15 0.53
O -0.85 3.19 1.32
H -0.69 -4.09 -1.61
H -0.66 -2.34 -1.95
H 0.83 -3.17 -1.52
H -0.97 0.79 1.12
H 1.51 1.60 -0.47
H 0.20 3.75 -0.39
H 1.18 3.56 1.07
H -1.03 4.10 1.56

18
CC(=O)OC(=O)/C=C/CO conformer 2, 0.07 kcal/mol
C 0.07 -2.71 -1.96
C -0.89 -1.56 -1.93
O -1.89 -1.48 -2.57
O -0.64 -0.53 -1.02
C 0.64 -0.15 -0.69
O 1.61 -0.49 -1.31
C 0.66 0.74 0.48
C -0.43 1.14 1.13
C -0.41 2.06 2.31
O 0.86 2.54 2.66
H -0.47 -3.57 -2.34
H 0.48 -2.92 -0.98
H 0.90 -2.47 -2.62
H 1.65 1.05 0.78
H -1.40 0.80 0.80
H -1.11 2.89 2.12
H -0.80 1.53 3.18
H 1.17 3.13 1.97

18
CC(=O)OC(=O)/C=C/CO conformer 3, 0.11 kcal/mol
C -0.08 3.02 1.55
C 0.08 2.66 0.11
O 0.09 3.44 -0.79
O 0.15 1.31 -0.22
C 0.69 0.37 0.61
O 1.35 0.64 1.58
C 0.42 -1.00 0.15
C -0.25 -1.28 -0.97
C -0.52 -2.66 -1.46
O 0.03 -3.60 -0.55
H -0.54 4.01 1.59
H -0.69 2.29 2.08
H 0.89 3.04 2.03
H 0.83 -1.78 0.78
H -0.63 -0.47 -1.58
H -1.60 -2.79 -1.57
H -0.07 -2.76 -2.45
H -0.16 -4.48 -0.89

18
CC(=O)OC(=O)/C=C/CO conformer 4, 0.69 kcal/mol
C -2.20 1.69 2.19
C -1.77 0.85 1.02
O -1.88 1.13 -0.14
O -1.23 -0.33 1.46
C -0.64 -1.17 0.50
O -0.97 -2.31 0.48
C 0.44 -0.55 -0.29
C 1.05 -1.26 -1.24
C 2.16 -0.74 -2.09
O 2.65 0.52 -1.71
H -2.73 2.56 1.83
H -2.85 1.10 2.84
H -1.33 1.98 2.76
H 0.70 0.48 -0.09
H 0.72 -2.27 -1.42
H 1.80 -0.63 -3.11
H 2.96 -1.49 -2.12
H 3.11 0.43 -0.87

CC(=O)O[C@H](O)/C=C/C(=O)Br:

{"conformer": "1", "shape": "C1-C2-O4-C5 -179°; C2-O4-C5-O6 -66°; O4-C5-O6-H16 72°; O4-C5-C7-C8 128°; C7-C8-C9-O10 175°; hydrogen bond O6-H···O3 2.16 Å", "energy_above_the_lowest_kcal_per_mol": 0.00}
{"conformer": "2", "shape": "C1-C2-O4-C5 -178°; C2-O4-C5-O6 -67°; O4-C5-O6-H16 71°; O4-C5-C7-C8 -6°; C7-C8-C9-O10 -178°; hydrogen bond O6-H···O3 2.15 Å", "energy_above_the_lowest_kcal_per_mol": 0.65}
{"conformer": "3", "shape": "C1-C2-O4-C5 -179°; C2-O4-C5-O6 -66°; O4-C5-O6-H16 71°; O4-C5-C7-C8 -7°; C7-C8-C9-O10 5°; hydrogen bond O6-H···O3 2.16 Å", "energy_above_the_lowest_kcal_per_mol": 0.99}
{"conformer": "4", "shape": "C1-C2-O4-C5 -178°; C2-O4-C5-O6 -67°; O4-C5-O6-H16 72°; O4-C5-C7-C8 -117°; C7-C8-C9-O10 178°; hydrogen bond O6-H···O3 2.17 Å", "energy_above_the_lowest_kcal_per_mol": 1.09}
{"conformer": "5", "shape": "C1-C2-O4-C5 -178°; C2-O4-C5-O6 -67°; O4-C5-O6-H16 72°; O4-C5-C7-C8 -117°; C7-C8-C9-O10 -4°; hydrogen bond O6-H···O3 2.17 Å", "energy_above_the_lowest_kcal_per_mol": 1.50}

18
CC(=O)O[C@H](O)/C=C/C(=O)Br conformer 1, 0.00 kcal/mol
C -3.03 -1.39 0.13
C -2.06 -0.40 0.69
O -2.30 0.42 1.55
O -0.85 -0.51 0.10
C 0.13 0.42 0.61
O -0.19 1.72 0.31
C 1.41 0.02 -0.04
C 2.19 0.89 -0.68
C 3.46 0.56 -1.35
O 4.11 1.31 -1.99
Br 4.08 -1.29 -1.13
H -2.63 -2.39 0.22
H -3.98 -1.31 0.66
H -3.18 -1.18 -0.93
H 0.18 0.26 1.69
H -0.94 1.96 0.88
H 1.69 -1.02 0.04
H 1.91 1.93 -0.78

18
CC(=O)O[C@H](O)/C=C/C(=O)Br conformer 2, 0.65 kcal/mol
C -0.94 -1.91 2.22
C -0.53 -0.50 1.94
O -0.44 0.38 2.76
O -0.27 -0.31 0.63
C 0.17 1.01 0.31
O -0.82 1.95 0.51
C 0.56 1.05 -1.13
C 0.60 -0.01 -1.93
C 0.99 0.01 -3.35
O 1.00 -0.94 -4.06
Br 1.53 1.75 -4.07
H -1.84 -2.14 1.66
H -0.16 -2.60 1.89
H -1.12 -2.03 3.28
H 1.04 1.22 0.95
H -0.93 2.03 1.46
H 0.82 2.04 -1.50
H 0.34 -1.00 -1.57

18
CC(=O)O[C@H](O)/C=C/C(=O)Br conformer 3, 0.99 kcal/mol
C 1.63 2.33 -1.07
C 1.73 0.90 -0.66
O 2.74 0.24 -0.66
O 0.53 0.40 -0.29
C 0.58 -0.97 0.13
O 0.91 -1.82 -0.91
C -0.78 -1.35 0.63
C -1.79 -0.50 0.80
C -3.08 -1.00 1.31
O -3.33 -2.10 1.68
Br -4.46 0.39 1.31
H 1.24 2.92 -0.25
H 2.60 2.70 -1.37
H 0.93 2.42 -1.90
H 1.31 -1.03 0.93
H 1.84 -1.67 -1.10
H -0.90 -2.40 0.86
H -1.71 0.55 0.56

18
CC(=O)O[C@H](O)/C=C/C(=O)Br conformer 4, 1.09 kcal/mol
C 1.34 1.39 2.67
C 0.25 1.40 1.64
O -0.56 2.27 1.48
O 0.28 0.28 0.89
C -0.73 0.25 -0.15
O -2.00 0.17 0.38
C -0.46 -1.00 -0.93
C -0.12 -0.97 -2.21
C 0.14 -2.15 -3.05
O 0.42 -2.10 -4.21
Br 0.01 -3.88 -2.16
H 1.20 0.53 3.33
H 2.30 1.28 2.19
H 1.30 2.31 3.24
H -0.60 1.15 -0.75
H -2.19 1.03 0.77
H -0.58 -1.93 -0.39
H -0.01 -0.03 -2.75

CC(=O)O[C@H](O)/C=C\C(=O)Br:

{"conformer": "1", "shape": "C1-C2-O4-C5 -174°; C2-O4-C5-O6 -71°; O4-C5-O6-H16 73°; O4-C5-C7-C8 -76°; C7-C8-C9-O10 4°; hydrogen bond O6-H···O3 2.20 Å", "energy_above_the_lowest_kcal_per_mol": 0.00}
{"conformer": "2", "shape": "C1-C2-O4-C5 -173°; C2-O4-C5-O6 -70°; O4-C5-O6-H16 72°; O4-C5-C7-C8 -74°; C7-C8-C9-O10 1°; hydrogen bond O6-H···O3 2.19 Å", "energy_above_the_lowest_kcal_per_mol": 0.02}
{"conformer": "3", "shape": "C1-C2-O4-C5 -179°; C2-O4-C5-O6 61°; O4-C5-O6-H16 -66°; O4-C5-C7-C8 -77°; C7-C8-C9-O10 2°; hydrogen bond O6-H···O3 2.10 Å", "energy_above_the_lowest_kcal_per_mol": 1.95}
{"conformer": "4", "shape": "C1-C2-O4-C5 178°; C2-O4-C5-O6 -166°; O4-C5-O6-H16 -63°; O4-C5-C7-C8 60°; C7-C8-C9-O10 25°; hydrogen bond O6-H···O10 1.91 Å", "energy_above_the_lowest_kcal_per_mol": 2.82}
{"conformer": "5", "shape": "C1-C2-O4-C5 -177°; C2-O4-C5-O6 -70°; O4-C5-O6-H16 74°; O4-C5-C7-C8 -101°; C7-C8-C9-O10 -146°; hydrogen bond O6-H···O3 2.21 Å", "energy_above_the_lowest_kcal_per_mol": 3.12}

18
CC(=O)O[C@H](O)/C=C\C(=O)Br conformer 1, 0.00 kcal/mol
C -2.11 -1.18 -1.62
C -1.13 -1.36 -0.50
O -0.69 -2.41 -0.11
O -0.78 -0.18 0.04
C 0.26 -0.29 1.03
O -0.21 -0.89 2.19
C 0.66 1.11 1.39
C 1.42 1.93 0.65
C 1.98 1.53 -0.66
O 1.81 0.52 -1.25
Br 3.15 2.92 -1.39
H -1.64 -0.61 -2.41
H -2.97 -0.62 -1.27
H -2.41 -2.15 -1.99
H 1.07 -0.86 0.58
H -0.33 -1.82 1.98
H 0.28 1.46 2.34
H 1.65 2.92 0.99

18
CC(=O)O[C@H](O)/C=C\C(=O)Br conformer 2, 0.02 kcal/mol
C -1.18 0.59 2.57
C -1.20 -0.28 1.36
O -2.16 -0.90 0.95
O -0.01 -0.29 0.74
C -0.02 -0.99 -0.52
O -0.16 -2.36 -0.35
C 1.31 -0.75 -1.16
C 1.73 0.38 -1.73
C 0.88 1.59 -1.82
O -0.23 1.74 -1.41
Br 1.79 3.05 -2.75
H -1.23 1.63 2.25
H -0.26 0.45 3.12
H -2.04 0.37 3.19
H -0.84 -0.57 -1.11
H -1.07 -2.50 -0.07
H 1.98 -1.60 -1.13
H 2.71 0.46 -2.16

18
CC(=O)O[C@H](O)/C=C\C(=O)Br conformer 3, 1.95 kcal/mol
C -2.41 1.55 -0.16
C -1.39 0.72 0.56
O -0.96 0.94 1.67
O -1.00 -0.32 -0.19
C -0.02 -1.20 0.42
O -0.50 -1.77 1.59
C 1.28 -0.46 0.64
C 2.19 -0.17 -0.30
C 2.02 -0.54 -1.72
O 1.10 -1.08 -2.23
Br 3.58 -0.03 -2.79
H -1.99 1.92 -1.09
H -2.70 2.38 0.47
H -3.27 0.94 -0.40
H 0.09 -1.99 -0.31
H -0.61 -1.05 2.22
H 1.48 -0.17 1.66
H 3.10 0.34 -0.04

18
CC(=O)O[C@H](O)/C=C\C(=O)Br conformer 4, 2.82 kcal/mol
C 2.44 -0.84 -1.08
C 1.16 -0.09 -1.24
O 0.46 -0.08 -2.22
O 0.86 0.60 -0.12
C -0.36 1.38 -0.20
O -0.37 2.25 0.87
C -1.55 0.45 -0.27
C -1.94 -0.47 0.62
C -1.23 -0.73 1.88
O -0.54 0.01 2.51
Br -1.54 -2.54 2.53
H 2.70 -1.31 -2.02
H 3.23 -0.16 -0.77
H 2.32 -1.59 -0.31
H -0.31 1.97 -1.10
H -0.41 1.72 1.67
H -2.14 0.54 -1.18
H -2.78 -1.10 0.42

CC(=O)O[C@H](O)/C=C/C(=O)C(=O)O:

{"conformer": "1", "shape": "C1-C2-O4-C5 -178°; C2-O4-C5-O6 -67°; O4-C5-O6-H18 71°; O4-C5-C7-C8 -9°; C7-C8-C9-O10 1°; hydrogen bond O6-H···O3 2.16 Å; hydrogen bond O13-H···O10 2.01 Å", "energy_above_the_lowest_kcal_per_mol": 0.00}
{"conformer": "2", "shape": "C1-C2-O4-C5 -179°; C2-O4-C5-O6 -67°; O4-C5-O6-H18 73°; O4-C5-C7-C8 -113°; C7-C8-C9-O10 0°; hydrogen bond O6-H···O3 2.18 Å; hydrogen bond O13-H···O10 2.01 Å", "energy_above_the_lowest_kcal_per_mol": 0.52}
{"conformer": "3", "shape": "C1-C2-O4-C5 -178°; C2-O4-C5-O6 -67°; O4-C5-O6-H18 72°; O4-C5-C7-C8 -6°; C7-C8-C9-O10 -176°; hydrogen bond O6-H···O3 2.16 Å; hydrogen bond O13-H···O10 1.94 Å", "energy_above_the_lowest_kcal_per_mol": 0.64}
{"conformer": "4", "shape": "C1-C2-O4-C5 179°; C2-O4-C5-O6 60°; O4-C5-O6-H18 -68°; O4-C5-C7-C8 147°; C7-C8-C9-O10 -1°; hydrogen bond O6-H···O3 2.09 Å; hydrogen bond O13-H···O10 2.01 Å", "energy_above_the_lowest_kcal_per_mol": 1.51}
{"conformer": "5", "shape": "C1-C2-O4-C5 178°; C2-O4-C5-O6 61°; O4-C5-O6-H18 -66°; O4-C5-C7-C8 147°; C7-C8-C9-O10 179°; hydrogen bond O6-H···O3 2.07 Å; hydrogen bond O13-H···O10 1.94 Å", "energy_above_the_lowest_kcal_per_mol": 1.58}

CC(=O)O[C@H](O)/C=C/C(=O)C(C)=O:

{"conformer": "1", "shape": "C1-C2-O4-C5 -178°; C2-O4-C5-O6 -67°; O4-C5-O6-H18 72°; O4-C5-C7-C8 134°; C7-C8-C9-O10 1°; hydrogen bond O6-H···O3 2.16 Å", "energy_above_the_lowest_kcal_per_mol": 0.00}
{"conformer": "2", "shape": "C1-C2-O4-C5 -180°; C2-O4-C5-O6 -67°; O4-C5-O6-H18 72°; O4-C5-C7-C8 131°; C7-C8-C9-O10 -4°; hydrogen bond O6-H···O3 2.17 Å", "energy_above_the_lowest_kcal_per_mol": 0.00}
{"conformer": "3", "shape": "C1-C2-O4-C5 -179°; C2-O4-C5-O6 -67°; O4-C5-O6-H18 72°; O4-C5-C7-C8 -11°; C7-C8-C9-O10 1°; hydrogen bond O6-H···O3 2.17 Å", "energy_above_the_lowest_kcal_per_mol": 0.35}
{"conformer": "4", "shape": "C1-C2-O4-C5 -177°; C2-O4-C5-O6 -67°; O4-C5-O6-H18 71°; O4-C5-C7-C8 -112°; C7-C8-C9-O10 1°; hydrogen bond O6-H···O3 2.15 Å", "energy_above_the_lowest_kcal_per_mol": 0.68}
{"conformer": "5", "shape": "C1-C2-O4-C5 -179°; C2-O4-C5-O6 -66°; O4-C5-O6-H18 72°; O4-C5-C7-C8 131°; C7-C8-C9-O10 174°; hydrogen bond O6-H···O3 2.16 Å", "energy_above_the_lowest_kcal_per_mol": 1.00}